**Bonds broken and formed, calculated (gas phase, 298.15 K, bond dissociation enthalpies in kcal/mol, machine-learned potential, ±0.5 kcal/mol)**

COc1cocc1Br + chloromethane (CCl) → dimethyl ether (COC) + Clc1cocc1Br
Broken: O-C in COc1cocc1Br 105.9, C-Cl in chloromethane (CCl) 83.6
Formed: O-C in dimethyl ether (COC) 83.5, C-Cl in Clc1cocc1Br 101.3
ΔH = 189.5 - 184.8 = 4.7 kcal/mol